# Bonds broken and formed, computed (gas phase, 298.15 K, bond dissociation enthalpies in kJ/mol, ±2 kJ/mol)

CS(=O)(=O)C1C=CCC1 + bromine (BrBr) → hydrogen bromide (Br) + CS(=O)(=O)C1C=CCC1Br
Broken: H-C in CS(=O)(=O)C1C=CCC1 402.4, Br-Br in bromine (BrBr) 192.5
Formed: H-Br in hydrogen bromide (Br) 364.7, C-Br in CS(=O)(=O)C1C=CCC1Br 275.6
ΔH = 594.9 - 640.3 = -45.4 kJ/mol